Heats of reaction (computed, gas phase, 298.15 K, ±0.6 kcal/mol)

reaction	type	ΔH (kcal/mol)	ΔG (kcal/mol)	log10 K
Nc1ccc(CO)nc1 -> Nc1ccc(C=O)nc1 + [H][H]	loss of hydrogen from the alcohol	15.4	7.0	-5.1
Nc1ccc(CO)nc1 + ClCl -> Nc1ccc(CO)nc1Cl + Cl	chlorination of the aromatic ring	-32.0	-31.3	22.9
Nc1ccc(CO)nc1 + ClCl -> Nc1cnc(CO)cc1Cl + Cl	chlorination of the aromatic ring	-30.1	-29.5	21.6